## Isomers of C15H20N2O2 (calculated, gas phase, 298.15 K, ±0.3 kcal/mol)

isomer	ΔH relative to the lowest isomer listed (kcal/mol)
Nc1ccc(NC(=O)[C@@H]2CC[C@H]3OCCC[C@@H]32)cc1	2.5
Nc1ccc(NC(=O)[C@@H]2CC[C@@H]3OCCC[C@H]32)cc1	2.1
Nc1ccc(NC(=O)[C@@H]2CC[C@@H]3OCCC[C@@H]32)cc1	1.0
Nc1ccc(NC(=O)[C@@H]2CC[C@H]3OCCC[C@H]32)cc1	0.0